## Enthalpies of homolysis, computed (gas phase, 298.15 K, machine-learned potential, ±0.6 kcal/mol)

### C#CCC(=O)OC(=O)CCC(=O)O

bond  radicals formed                                   enthalpy of homolysis (kcal/mol)
C-H   [C]#CCC(=O)OC(=O)CCC(=O)O + [H] (hydrogen atom)   133.3
C-C   [C]#C + [CH2]C(=O)OC(=O)CCC(=O)O                  117.9
O-H   C#CCC(=O)OC(=O)CCC([O])=O + [H] (hydrogen atom)   111.6
C-O   C#CCC(=O)OC(=O)CC[C]=O + [OH] (hydroxyl radical)  109.6
C-H   C#CCC(=O)OC(=O)[CH]CC(=O)O + [H] (hydrogen atom)  97.2
C-H   C#CCC(=O)OC(=O)C[CH]C(=O)O + [H] (hydrogen atom)  95.4
C-C   C#CCC(=O)OC(=O)C[CH2] + O=[C]O                    94.5
C-C   C#CCC(=O)O[C]=O + [CH2]CC(=O)O                    91.8
C-O   C#CCC([O])=O + O=[C]CCC(=O)O                      91.4
C-O   C#CC[C]=O + [O]C(=O)CCC(=O)O                      91.0
C-H   C#C[CH]C(=O)OC(=O)CCC(=O)O + [H] (hydrogen atom)  83.9
C-C   C#CCC(=O)OC([CH2])=O + [CH2]C(=O)O                83.0
C-C   C#C[CH2] + O=[C]OC(=O)CCC(=O)O                    76.6

### C#CCC(=O)OC(=O)C[Si](C)(C)C

bond  radicals formed                                        enthalpy of homolysis (kcal/mol)
C-H   [C]#CCC(=O)OC(=O)C[Si](C)(C)C + [H] (hydrogen atom)    132.9
C-C   [C]#C + [CH2]C(=O)OC(=O)C[Si](C)(C)C                   117.7
C-H   C#CCC(=O)OC(=O)C[Si]([CH2])(C)C + [H] (hydrogen atom)  100.4
C-H   C#CCC(=O)OC(=O)[CH][Si](C)(C)C + [H] (hydrogen atom)   95.8
C-Si  C#CCC(=O)OC(=O)C[Si](C)C + [CH3] (methyl radical)      92.3
C-C   C#CCC(=O)O[C]=O + [CH2][Si](C)(C)C                     92.2
C-Si  C#CCC(=O)OC([CH2])=O + C[Si](C)C                       90.2
C-O   C#CCC([O])=O + C[Si](C)(C)C[C]=O                       90.2
C-O   C#CC[C]=O + C[Si](C)(C)CC([O])=O                       88.9
C-H   C#C[CH]C(=O)OC(=O)C[Si](C)(C)C + [H] (hydrogen atom)   85.9
C-C   C#C[CH2] + C[Si](C)(C)CC(=O)O[C]=O                     75.8

### C#CCCC(=O)OC(=O)CC#N

bond  radicals formed                                enthalpy of homolysis (kcal/mol)
C-H   [C]#CCCC(=O)OC(=O)CC#N + [H] (hydrogen atom)   133.8
C-C   [C]#C + [CH2]CC(=O)OC(=O)CC#N                  124.8
C-C   C#CCCC(=O)OC([CH2])=O + [C]#N                  112.6
C-H   C#CC[CH]C(=O)OC(=O)CC#N + [H] (hydrogen atom)  95.0
C-C   C#CC[CH2] + N#CCC(=O)O[C]=O                    93.4
C-O   C#CCC[C]=O + N#CCC([O])=O                      92.6
C-O   C#CCCC([O])=O + N#CC[C]=O                      91.8
C-H   C#CCCC(=O)OC(=O)[CH]C#N + [H] (hydrogen atom)  91.5
C-H   C#C[CH]CC(=O)OC(=O)CC#N + [H] (hydrogen atom)  89.9
C-C   C#CCCC(=O)O[C]=O + [CH2]C#N                    79.6
C-C   C#C[CH2] + [CH2]C(=O)OC(=O)CC#N                75.1